Calculated positions (pm), relaxed positions (pm), forces (nN, ±0.014) and work on the way back, half of force times distance (zJ), a distorted molecule. Atoms in the order of the SMILES, hydrogens last

## N[C@@](O)(CC(=O)O)Cc1ccc([N+](=O)[O-])cc1

atom  x (pm)  y (pm)  z (pm)  x0 (pm)  y0 (pm)  z0 (pm)  Fx (nN)  Fy (nN)  Fz (nN)  work (zJ)
N1    117.6   -131.3  50.4    118.9    -138.6   30.4     25.811   -0.296   -25.210  270
C2    139.7   -10.6   -48.1   141.6    -22.5    -52.2    -2.795   -7.391   -0.072   41
O3    172.8   101.3   19.2    178.3    94.4     20.4     7.896    -0.218   3.604    25
C4    247.7   -61.1   -157.0  249.5    -55.4    -155.2   -2.494   3.606    0.752    9
C5    377.0   -89.5   -92.6   384.2    -81.1    -94.0    4.905    0.939    7.546    16
O6    412.9   -73.9   36.5    412.4    -68.1    22.9     -3.325   -1.040   -10.241  67
O7    466.2   -127.3  -185.5  474.1    -120.3   -185.4   4.303    -0.324   4.048    16
C8    2.8     13.9    -124.1  12.7     13.8     -126.3   12.038   -3.746   -9.952   71
C9    -104.8  27.9    -49.1   -105.1   34.0     -35.2    -12.590  2.070    9.917    77
C10   -125.9  148.3   27.4    -121.5   153.8    34.9     10.963   5.896    -5.549   20
C11   -217.0  171.9   112.4   -229.6   172.2    119.9    -12.216  1.428    8.644    110
C12   -319.4  65.9    129.1   -321.1   68.9     134.1    -0.914   13.355   8.073    41
N13   -441.1  94.9    229.5   -436.1   87.8     223.2    0.095    -7.824   -5.188   44
O14   -518.9  -14.8   227.6   -514.5   -5.3     235.2    2.764    7.346    2.052    49
O15   -453.6  202.9   279.4   -446.8   195.4    280.2    -0.970   -0.665   0.788    0
C16   -309.8  -47.7   78.9    -307.8   -51.4    66.7     5.226    -7.302   -8.266   69
C17   -204.1  -67.7   -17.1   -199.1   -67.8    -18.0    3.285    1.019    -0.344   8
H18   51.7    -121.0  92.0    45.7     -119.1   97.5     -27.561  4.181    19.574   140
H19   206.7   -151.6  78.9    202.7    -161.0   82.5     2.680    -1.347   3.190    7
H20   270.4   70.4    70.7    259.2    72.6     68.2     -6.187   2.139    -3.149   41
H21   262.5   33.8    -220.2  260.9    28.0     -224.5   0.135    -2.353   0.901    5
H22   218.9   -146.0  -224.2  221.4    -143.1   -213.4   -0.002   1.300    1.351    9
H23   559.3   -136.7  -135.2  557.7    -133.2   -138.5   -4.745   0.392    -2.360   8
H24   32.0    101.6   -186.6  32.1     105.2    -182.5   -1.135   -0.484   0.523    0
H25   -4.7    -75.6   -199.0  -9.4     -66.0    -197.1   0.003    2.361    2.126    13
H26   -50.0   251.5   22.9    -48.3    232.3    23.2     -2.665   -5.514   -0.848   51
H27   -243.5  269.2   176.9   -244.1   264.1    174.3    1.871    -3.487   -2.866   12
H28   -371.6  -127.1  79.7    -381.5   -128.9   80.7     -3.640   -3.329   1.378    22
H29   -184.9  -165.5  -56.9   -186.8   -160.9   -71.6    -0.732   -0.709   -0.420   2

Sum of the work: 1243 zJ. Energy above the relaxed shape: 1228 zJ